# Electron affinities of radicals (computed, gas phase, 298.15 K, ±0.03 eV)

radical,anion,electron affinity (eV)
CC([CH]C(N)=O)c1nc(Br)nn1C,CC([CH-]C(N)=O)c1nc(Br)nn1C,2.268
CC([CH]C(N)=O)(C(=O)O)c1cc2scc(F)c2cc1Cl,CC([CH-]C(N)=O)(C(=O)O)c1cc2scc(F)c2cc1Cl,2.657
CC(CC([NH])=O)(C(=O)O)c1cc2scc(F)c2cc1Cl,CC(CC([NH-])=O)(C(=O)O)c1cc2scc(F)c2cc1Cl,3.377
CC(CC([NH])=O)c1nc(Br)nn1C,CC(CC([NH-])=O)c1nc(Br)nn1C,3.397
CC(CC(N)=O)(C([O])=O)c1cc2scc(F)c2cc1Cl,CC(CC(N)=O)(C(=O)[O-])c1cc2scc(F)c2cc1Cl,4.242